Conformers, calculated (gas phase, atoms numbered as in the SMILES, hydrogens last, machine-learned potential, ±0.004 eV):

S/C=C/C=C/[C@H]1CO1

| conformer | shape | ΔE (eV) |
| --- | --- | --- |
| 1 | H9-S1-C2-C3 159°; C2-C3-C4-C5 179°; C4-C5-C6-C7 151° | 0.000 |
| 2 | H9-S1-C2-C3 -1°; C2-C3-C4-C5 180°; C4-C5-C6-C7 -68° | 0.011 |
| 3 | H9-S1-C2-C3 164°; C2-C3-C4-C5 180°; C4-C5-C6-C7 -67° | 0.021 |
| 4 | H9-S1-C2-C3 -150°; C2-C3-C4-C5 33°; C4-C5-C6-C7 -68° | 0.147 |
| 5 | H9-S1-C2-C3 5°; C2-C3-C4-C5 32°; C4-C5-C6-C7 -69° | 0.149 |

16
S/C=C/C=C/[C@H]1CO1 conformer 1, 0.000 eV
S -2.8849 -3.1711 -1.0974
C -2.1168 -1.9060 -0.1605
C -1.0626 -1.2110 -0.6137
C -0.4787 -0.1124 0.1265
C 0.5898 0.5843 -0.2866
C 1.1869 1.6716 0.4997
C 2.6142 1.9875 0.3948
O 1.6441 2.8137 -0.2437
H -3.4615 -3.7932 -0.0659
H -2.5683 -1.6651 0.7928
H -0.6148 -1.4691 -1.5671
H -0.9401 0.1429 1.0754
H 1.0606 0.3601 -1.2375
H 0.6797 1.9249 1.4241
H 3.2303 1.4034 -0.2779
H 3.1223 2.4394 1.2370

16
S/C=C/C=C/[C@H]1CO1 conformer 2, 0.011 eV
S 1.9747 -1.2663 -3.7055
C 1.2739 -1.2127 -2.1071
C 0.9049 -0.1222 -1.4184
C 0.3277 -0.1956 -0.0926
C -0.0411 0.8815 0.6144
C -0.6491 0.8009 1.9582
C -1.9903 0.2365 2.1627
O -0.8186 -0.5027 2.5095
H 1.9666 0.0534 -3.9245
H 1.1500 -2.1990 -1.6772
H 1.0353 0.8624 -1.8551
H 0.1922 -1.1763 0.3495
H 0.0989 1.8771 0.2080
H -0.3118 1.5396 2.6776
H -2.5228 -0.1385 1.2979
H -2.5906 0.5619 3.0027

16
S/C=C/C=C/[C@H]1CO1 conformer 3, 0.021 eV
S -3.4352 1.5410 2.0881
C -2.1863 1.2626 0.8916
C -1.0772 0.5569 1.1594
C -0.0754 0.2709 0.1540
C 1.0422 -0.4275 0.3975
C 2.0542 -0.7231 -0.6376
C 1.7622 -1.6196 -1.7644
O 1.8088 -0.2037 -1.9422
H -4.0479 2.5348 1.4408
H -2.3682 1.6523 -0.1009
H -0.9089 0.1795 2.1625
H -0.2391 0.6520 -0.8479
H 1.2440 -0.8085 1.3924
H 3.0902 -0.6485 -0.3248
H 2.5651 -2.1676 -2.2406
H 0.7715 -2.0514 -1.8280

16
S/C=C/C=C/[C@H]1CO1 conformer 4, 0.147 eV
S 1.2965 3.8593 -0.9882
C 0.8044 2.1773 -0.9459
C -0.2575 1.7684 -0.2386
C -0.6125 0.3645 -0.0445
C 0.2694 -0.6385 0.0400
C -0.1279 -2.0517 0.2152
C -0.7462 -2.5240 1.4609
O -1.5244 -2.3262 0.2792
H 1.8209 3.8436 -2.2178
H 1.4357 1.4667 -1.4633
H -0.9085 2.5118 0.2064
H -1.6654 0.1246 0.0426
H 1.3345 -0.4401 0.0041
H 0.4361 -2.7781 -0.3608
H -0.9256 -1.8011 2.2463
H -0.6294 -3.5564 1.7644

S/C=C\C=C/[C@H]1CO1

| conformer | shape | ΔE (eV) |
| --- | --- | --- |
| 1 | H9-S1-C2-C3 175°; C2-C3-C4-C5 179°; C4-C5-C6-C7 150° | 0.000 |
| 2 | H9-S1-C2-C3 7°; C2-C3-C4-C5 -173°; C4-C5-C6-C7 151° | 0.027 |
| 3 | H9-S1-C2-C3 -4°; C2-C3-C4-C5 179°; C4-C5-C6-C7 149° | 0.028 |
| 4 | H9-S1-C2-C3 -178°; C2-C3-C4-C5 180°; C4-C5-C6-C7 -68° | 0.045 |
| 5 | H9-S1-C2-C3 -4°; C2-C3-C4-C5 -56°; C4-C5-C6-C7 143° | 0.059 |

16
S/C=C\C=C/[C@H]1CO1 conformer 1, 0.000 eV
S 0.2029 -3.5323 1.3387
C -0.3716 -1.9526 1.8412
C -0.3236 -0.8591 1.0612
C 0.2258 -0.8395 -0.2795
C 0.2738 0.2230 -1.1011
C -0.2335 1.5706 -0.8027
C 0.3984 2.7484 -1.4065
O -0.8365 2.2549 -1.9153
H 0.0092 -4.1287 2.5165
H -0.7962 -1.9001 2.8323
H -0.7256 0.0543 1.4766
H 0.6420 -1.7707 -0.6468
H 0.7098 0.1093 -2.0861
H -0.7658 1.7153 0.1282
H 1.2514 2.6050 -2.0585
H 0.3395 3.7022 -0.8981

16
S/C=C\C=C/[C@H]1CO1 conformer 2, 0.027 eV
S 1.1025 3.1947 2.1403
C 1.2030 2.5032 0.5390
C 0.6193 1.4016 0.0340
C -0.3014 0.5243 0.7269
C -0.7821 -0.6404 0.2569
C -0.4390 -1.2581 -1.0324
C -0.4792 -2.7157 -1.1897
O -1.5295 -1.9076 -1.7095
H 0.4187 2.2140 2.7350
H 1.8517 3.0927 -0.0947
H 0.8630 1.1708 -0.9941
H -0.6515 0.8395 1.7017
H -1.4916 -1.1987 0.8554
H 0.2133 -0.7089 -1.6981
H -0.7507 -3.3270 -0.3379
H 0.1533 -3.1842 -1.9327

16
S/C=C\C=C/[C@H]1CO1 conformer 3, 0.028 eV
S -2.3292 1.4626 2.9332
C -0.7281 1.5681 2.2426
C -0.2010 0.9496 1.1703
C -0.8753 0.0020 0.3083
C -0.3441 -0.5982 -0.7716
C 1.0167 -0.4009 -1.2929
C 1.7122 -1.4961 -1.9774
O 1.1302 -0.4345 -2.7264
H -2.8872 0.6620 2.0221
H -0.1124 2.2520 2.8109
H 0.8285 1.1946 0.9474
H -1.8960 -0.2603 0.5552
H -0.9508 -1.2924 -1.3399
H 1.6289 0.3631 -0.8328
H 1.2132 -2.4523 -2.0749
H 2.7945 -1.5193 -1.9742

16
S/C=C\C=C/[C@H]1CO1 conformer 4, 0.045 eV
S -1.9169 3.0527 0.2934
C -0.8095 2.2025 -0.7726
C -0.1751 1.0645 -0.4424
C -0.3398 0.4040 0.8377
C 0.2403 -0.7333 1.2593
C 1.1661 -1.6310 0.5374
C 0.7356 -2.4346 -0.6153
O 1.5878 -1.3026 -0.7861
H -2.2238 4.0216 -0.5708
H -0.6507 2.6557 -1.7394
H 0.4938 0.6245 -1.1655
H -1.0075 0.8869 1.5431
H 0.0111 -1.0701 2.2636
H 1.9596 -2.0481 1.1485
H -0.2737 -2.3011 -0.9833
H 1.2026 -3.3917 -0.8077

O=C(O)c1cc(-c2ccc(Cl)cc2)no1

| conformer | shape | ΔE (eV) |
| --- | --- | --- |
| 1 | O1-C2-O3-H16 0°; O1-C2-C4-C5 0°; C5-C6-C7-C8 -180° | 0.000 |
| 2 | O1-C2-O3-H16 0°; O1-C2-C4-C5 179°; C5-C6-C7-C8 -180° | 0.018 |
| 3 | O1-C2-O3-H16 180°; O1-C2-C4-C5 -1°; C5-C6-C7-C8 -180° | 0.073 |
| 4 | O1-C2-O3-H16 -179°; O1-C2-C4-C5 -177°; C5-C6-C7-C8 11° | 0.287 |